Enthalpies of isomers, calculated (gas phase, 298.15 K)

**C10H17N (±0.009 eV)**

| isomer | enthalpy above the lowest of these (eV) |
| --- | --- |
| C=CC/C=C(/C1CC1)N(C)C | 0.110 |
| C=CC/C=C(\C1CC1)N(C)C | 0.000 |

**C9H13NSi (±0.009 eV)**

| isomer | enthalpy above the lowest of these (eV) |
| --- | --- |
| [SiH3]/C=N\CCc1ccccc1 | 0.075 |
| [SiH3]/C=N/CCc1ccccc1 | 0.000 |

**C8H10O3 (±0.009 eV)**

| isomer | enthalpy above the lowest of these (eV) |
| --- | --- |
| C=C(/C=C\CC(=O)O)C(C)=O | 0.044 |
| C=C(/C=C/CC(=O)O)C(C)=O | 0.000 |

**C5H8O4S (±0.02 eV)**

| isomer | enthalpy above the lowest of these (eV) |
| --- | --- |
| C#CCCOS(=O)(=O)OC | 0.007 |
| CC#CCOS(=O)(=O)OC | 0.000 |

**C14H19N (±0.011 eV)**

| isomer | enthalpy above the lowest of these (eV) |
| --- | --- |
| c1cc([C@H]2CC[C@@H](C3CC3)CC2)ccn1 | 0.106 |
| c1cc([C@H]2CC[C@H](C3CC3)CC2)ccn1 | 0.000 |

**C7H10O2 (±0.018 eV)**

| isomer | enthalpy above the lowest of these (eV) |
| --- | --- |
| CC#C[C@@H](O)C[C@H]1CO1 | 2.111 |
| C=CC(=O)OCC1CC1 | 0.381 |
| CC(=O)O/C=C\C1CC1 | 0.267 |
| C#CCC(C)(C)C(=O)O | 0.084 |
| C=C/C=C/CC(=O)OC | 0.000 |

**C8H11NO2 (±0.02 eV)**

| isomer | enthalpy above the lowest of these (eV) |
| --- | --- |
| C=C[C@@H](C#N)O/C=C/COC | 2.941 |
| OCCc1cccc(CO)n1 | 0.426 |
| CC(C)c1cocc1C(N)=O | 0.166 |
| CC(=O)N[C@@H]1CC=CC(=O)C1 | 0.000 |

**C7H13ClN2O2S (±0.01 eV)**

| isomer | enthalpy above the lowest of these (eV) |
| --- | --- |
| C=C[C@@H]1[C@H](Cl)CNC[C@@H]1S(N)(=O)=O | 0.120 |
| C=C[C@@H]1[C@@H](Cl)CNC[C@@H]1S(N)(=O)=O | 0.061 |
| C=C[C@H]1[C@H](Cl)CNC[C@@H]1S(N)(=O)=O | 0.059 |
| C=C[C@@H]1[C@H](Cl)CNC[C@H]1S(N)(=O)=O | 0.000 |